# Conformers of C=Cc1cc(OC)nnc1N(C)c1cc(C(=O)OC)no1 (calculated, gas phase, atoms numbered as in the SMILES, hydrogens last, machine-learned potential, ±0.4 kJ/mol)

| conformer | shape | ΔE (kJ/mol) |
| --- | --- | --- |
| 1 | C1-C2-C3-C4 -28°; C4-C5-O6-C7 -178°; N9-C10-N11-C12 -26°; C10-N11-C13-C14 -1°; C14-C15-C16-O17 5° | 0.00 |
| 2 | C1-C2-C3-C4 -25°; C4-C5-O6-C7 -178°; N9-C10-N11-C12 -31°; C10-N11-C13-C14 -168°; C14-C15-C16-O17 -1° | 3.15 |
| 3 | C1-C2-C3-C4 -29°; C4-C5-O6-C7 -178°; N9-C10-N11-C12 -24°; C10-N11-C13-C14 -4°; C14-C15-C16-O17 -176° | 4.71 |
| 4 | C1-C2-C3-C4 27°; C4-C5-O6-C7 180°; N9-C10-N11-C12 -37°; C10-N11-C13-C14 -162°; C14-C15-C16-O17 -1° | 5.44 |
| 5 | C1-C2-C3-C4 30°; C4-C5-O6-C7 -180°; N9-C10-N11-C12 -37°; C10-N11-C13-C14 -166°; C14-C15-C16-O17 -3° | 5.54 |